## Bond dissociation enthalpies (calculated, gas phase, 298.15 K, from a machine-learned potential, ±0.5 kcal/mol)

### C=Cc1cc(C(=O)OC)[nH]n1

bond,radicals formed,bond dissociation enthalpy (kcal/mol)
C-C,vinyl radical ([CH]=C) + COC(=O)c1c[c]n[nH]1,122.7
C-C,C=Cc1c[c][nH]n1 + CO[C]=O,115.0
C-O,C=Cc1cc([C]=O)[nH]n1 + methoxy radical (C[O]),101.9
C-O,C=Cc1cc(C([O])=O)[nH]n1 + methyl radical ([CH3]),90.4
C-H,[CH]=Cc1cc(C(=O)OC)[nH]n1 + hydrogen atom ([H]),111.5
C-H,C=[C]c1cc(C(=O)OC)[nH]n1 + hydrogen atom ([H]),107.8
C-H,C=Cc1[c]c(C(=O)OC)[nH]n1 + hydrogen atom ([H]),121.1
C-H,[CH2]OC(=O)c1cc(C=C)n[nH]1 + hydrogen atom ([H]),99.5
N-H,C=CC1=N[N]C(C(=O)OC)=C1 + hydrogen atom ([H]),104.4

### COc1cc(Cl)[nH]n1

bond,radicals formed,bond dissociation enthalpy (kcal/mol)
C-O,methyl radical ([CH3]) + [O]c1cc(Cl)[nH]n1,66.0
C-O,methoxy radical (C[O]) + Clc1c[c]n[nH]1,108.0
C-Cl,COc1c[c][nH]n1 + chlorine atom ([Cl]),100.5
C-H,[CH2]Oc1cc(Cl)[nH]n1 + hydrogen atom ([H]),98.8
C-H,COc1[c]c(Cl)[nH]n1 + hydrogen atom ([H]),122.9
N-H,COC1=N[N]C(Cl)=C1 + hydrogen atom ([H]),95.9

### CC(=O)C1CC(C(F)(F)F)C(=O)O1

bond,radicals formed,bond dissociation enthalpy (kcal/mol)
C-C,methyl radical ([CH3]) + O=[C]C1CC(C(F)(F)F)C(=O)O1,87.4
C-C,acetyl radical (C[C]=O) + O=C1O[CH]CC1C(F)(F)F,80.6
C-C,CC(=O)C1C[CH]C(=O)O1 + F[C](F)F,90.7
C-F,CC(=O)C1CC([C](F)F)C(=O)O1 + fluorine atom ([F]),126.4
C-H,[CH2]C(=O)C1CC(C(F)(F)F)C(=O)O1 + hydrogen atom ([H]),95.8
C-H,CC(=O)[C]1CC(C(F)(F)F)C(=O)O1 + hydrogen atom ([H]),86.1
C-H,CC(=O)C1[CH]C(C(F)(F)F)C(=O)O1 + hydrogen atom ([H]),98.9
C-H,CC(=O)C1C[C](C(F)(F)F)C(=O)O1 + hydrogen atom ([H]),97.2

### COCNC1CC1C

bond,radicals formed,bond dissociation enthalpy (kcal/mol)
C-O,methyl radical ([CH3]) + CC1CC1NC[O],83.1
C-O,methoxy radical (C[O]) + [CH2]NC1CC1C,83.1
C-N,[CH2]OC + CC1CC1[NH],80.3
C-N,COC[NH] + CC1[CH]C1,94.5
C-C,COCNC1[CH]C1 + methyl radical ([CH3]),99.2
C-H,[CH2]OCNC1CC1C + hydrogen atom ([H]),95.9
C-H,CO[CH]NC1CC1C + hydrogen atom ([H]),94.4
N-H,COC[N]C1CC1C + hydrogen atom ([H]),93.2
C-H,COCN[C]1CC1C + hydrogen atom ([H]),100.6
C-H,COCNC1[CH]C1C + hydrogen atom ([H]),109.5
C-H,COCNC1C[C]1C + hydrogen atom ([H]),106.5
C-H,[CH2]C1CC1NCOC + hydrogen atom ([H]),98.2